Computed molecules in contact (gas phase, best geometry found, against the relaxed molecules far apart, ±0.004 eV):

pair: energy gained on contact (eV) | closest contact
c1ccsc1 with N#N: 0.065 | C···N 3.48 Å
OCCO with ClCl: 0.190 | O···Cl 2.66 Å